Conformers, calculated (gas phase, atoms numbered as in the SMILES, hydrogens last, machine-learned potential, ±0.1 kcal/mol)

**CO[C@H]1C[C@H](Cl)[C@H](NC(C)=O)c2cc(Br)nc(Br)c21**

conformer,shape,ΔE (kcal/mol)
1,C1-O2-C3-C4 172°; C5-C7-N8-C9 114°; C7-N8-C9-C10 -173°,0.00
2,C1-O2-C3-C4 85°; C5-C7-N8-C9 144°; C7-N8-C9-C10 -173°,0.40
3,C1-O2-C3-C4 82°; C5-C7-N8-C9 85°; C7-N8-C9-C10 -174°,0.54
4,C1-O2-C3-C4 86°; C5-C7-N8-C9 -81°; C7-N8-C9-C10 174°,1.54
5,C1-O2-C3-C4 -81°; C5-C7-N8-C9 134°; C7-N8-C9-C10 177°,1.90

**CO[C@H]1C[C@H](Cl)[C@@H](NC(C)=O)c2cc(Br)nc(Br)c21**

conformer,shape,ΔE (kcal/mol)
1,C1-O2-C3-C4 86°; C5-C7-N8-C9 -134°; C7-N8-C9-C10 171°,0.00
2,C1-O2-C3-C4 171°; C5-C7-N8-C9 -152°; C7-N8-C9-C10 -172°; hydrogen bond N8-H···O2 2.11 Å,0.91
3,C1-O2-C3-C4 81°; C5-C7-N8-C9 -78°; C7-N8-C9-C10 -179°,2.37
4,C1-O2-C3-C4 -67°; C5-C7-N8-C9 63°; C7-N8-C9-C10 -171°,2.60

**CO[C@H]1C[C@@H](Cl)[C@@H](NC(C)=O)c2cc(Br)nc(Br)c21**

conformer,shape,ΔE (kcal/mol)
1,C1-O2-C3-C4 83°; C5-C7-N8-C9 -88°; C7-N8-C9-C10 172°,0.00
2,C1-O2-C3-C4 83°; C5-C7-N8-C9 -85°; C7-N8-C9-C10 169°,0.01
3,C1-O2-C3-C4 82°; C5-C7-N8-C9 -134°; C7-N8-C9-C10 -176°; hydrogen bond N8-H···O2 2.12 Å,0.62
4,C1-O2-C3-C4 78°; C5-C7-N8-C9 -150°; C7-N8-C9-C10 -177°,1.80
5,C1-O2-C3-C4 -81°; C5-C7-N8-C9 -154°; C7-N8-C9-C10 171°,3.15

**CO[C@H]1C[C@H](Cl)[C@H](SCc2ccc3ncccc3c2)C1**

conformer,shape,ΔE (kcal/mol)
1,C1-O2-C3-C4 165°; C5-C7-S8-C9 85°; C7-S8-C9-C10 -58°; S8-C9-C10-C11 -61°,0.00
2,C1-O2-C3-C4 167°; C5-C7-S8-C9 58°; C7-S8-C9-C10 55°; S8-C9-C10-C11 57°,0.07
3,C1-O2-C3-C4 70°; C5-C7-S8-C9 58°; C7-S8-C9-C10 54°; S8-C9-C10-C11 56°,0.41
4,C1-O2-C3-C4 165°; C5-C7-S8-C9 79°; C7-S8-C9-C10 -61°; S8-C9-C10-C11 126°,0.41
5,C1-O2-C3-C4 70°; C5-C7-S8-C9 55°; C7-S8-C9-C10 54°; S8-C9-C10-C11 -127°,1.10

**CO[C@H]1C[C@H](Cl)[C@]1([C@H](O)C(C)=O)S(=O)(=O)c1cnnnc1**

conformer,shape,ΔE (kcal/mol)
1,C1-O2-C3-C4 84°; C5-C7-C8-O9 -60°; C7-C8-O9-H30 -138°; C7-C8-C10-C11 -62°; C5-C7-S13-O14 -43°; hydrogen bond O9-H···O12 1.95 Å,0.00
2,C1-O2-C3-C4 76°; C5-C7-C8-O9 -53°; C7-C8-O9-H30 -135°; C7-C8-C10-C11 -66°; C5-C7-S13-O14 -60°; hydrogen bond O9-H···O12 1.87 Å,2.21
3,C1-O2-C3-C4 81°; C5-C7-C8-O9 39°; C7-C8-O9-H30 64°; C7-C8-C10-C11 69°; C5-C7-S13-O14 81°; hydrogen bond O9-H···O2 1.92 Å,3.93
4,C1-O2-C3-C4 158°; C5-C7-C8-O9 -177°; C7-C8-O9-H30 -132°; C7-C8-C10-C11 -63°; C5-C7-S13-O14 -46°; hydrogen bond O9-H···O12 1.86 Å,4.05

**CO[C@H]1C[C@H](Cl)[C@]1([C@@H](O)C(C)=O)S(=O)(=O)c1cnnnc1**

conformer,shape,ΔE (kcal/mol)
1,C1-O2-C3-C4 85°; C5-C7-C8-O9 160°; C7-C8-O9-H30 136°; C7-C8-C10-C11 58°; C5-C7-S13-O14 83°; hydrogen bond O9-H···O12 1.92 Å,0.00
2,C1-O2-C3-C4 168°; C5-C7-C8-O9 -76°; C7-C8-O9-H30 103°; C7-C8-C10-C11 94°; C5-C7-S13-O14 165°; hydrogen bond O9-H···O12 1.99 Å,0.33
3,C1-O2-C3-C4 155°; C5-C7-C8-O9 165°; C7-C8-O9-H30 36°; C7-C8-C10-C11 -161°; C5-C7-S13-O14 -171°; hydrogen bond O9-H···O14 1.84 Å,2.10
4,C1-O2-C3-C4 161°; C5-C7-C8-O9 171°; C7-C8-O9-H30 137°; C7-C8-C10-C11 59°; C5-C7-S13-O14 -148°; hydrogen bond O9-H···O12 1.90 Å,2.89
5,C1-O2-C3-C4 70°; C5-C7-C8-O9 7°; C7-C8-O9-H30 127°; C7-C8-C10-C11 67°; C5-C7-S13-O14 -69°; hydrogen bond O9-H···O12 1.84 Å,3.74